**Effects of one substituent (calculated, isolated molecules, 298.15 K, from a machine-learned potential, ±2 kJ/mol)**

**Bond dissociation enthalpy**

| substituent | molecule | product | bond dissociation enthalpy (kJ/mol) |
| --- | --- | --- | --- |
| carboxymethyl | CP(C)CC(=O)SCCC(=O)O | CP(C)C[C]=O + O=C(O)CC[S] | 320.1 |
| dimethylphosphino | CP(C)CSC(=O)CP(C)C | CP(C)C[S] + CP(C)C[C]=O | 314.0 |
| H | CSC(=O)CP(C)C | C[S] + CP(C)C[C]=O | 315.2 |
| 4-chlorophenyl | CP(C)CC(=O)SCc1ccc(Cl)cc1 | CP(C)C[C]=O + [S]Cc1ccc(Cl)cc1 | 328.8 |
| fluoromethyl | CP(C)CC(=O)SCCF | CP(C)C[C]=O + FCC[S] | 318.9 |
| tert-butyl | CP(C)CC(=O)SCC(C)(C)C | CP(C)C[C]=O + CC(C)(C)C[S] | 318.5 |

| substituent | molecule | product | bond dissociation enthalpy (kJ/mol) |
| --- | --- | --- | --- |
| H | CCCOC(C)=O | CC[CH]OC(C)=O + [H] | 410.9 |
| vinyl | C=CCCCOC(C)=O | C=CCC[CH]OC(C)=O + [H] | 411.4 |
| chloro | CC(=O)OCCCCl | CC(=O)O[CH]CCCl + [H] | 411.9 |
| methylthio | CSCCCOC(C)=O | CSCC[CH]OC(C)=O + [H] | 410.9 |
| trifluoromethyl | CC(=O)OCCCC(F)(F)F | CC(=O)O[CH]CCC(F)(F)F + [H] | 411.4 |
| dimethoxyphosphoryloxy | COP(=O)(OC)OCCCOC(C)=O | COP(=O)(OC)OCC[CH]OC(C)=O + [H] | 409.4 |
| hydroxy | CC(=O)OCCCO | CC(=O)O[CH]CCO + [H] | 421.4 |
| bromo | CC(=O)OCCCBr | CC(=O)O[CH]CCBr + [H] | 411.4 |
| ethyl | CCCCCOC(C)=O | CCCC[CH]OC(C)=O + [H] | 409.4 |
| azido | CC(=O)OCCCN=[N+]=[N-] | CC(=O)O[CH]CCN=[N+]=[N-] + [H] | 413.0 |
| acetoxy | CC(=O)OCCCOC(C)=O | CC(=O)O[CH]CCOC(C)=O + [H] | 411.7 |
| dimethylamino | CC(=O)OCCCN(C)C | CC(=O)O[CH]CCN(C)C + [H] | 413.8 |
| methoxycarbonyl | COC(=O)CCCOC(C)=O | COC(=O)CC[CH]OC(C)=O + [H] | 413.7 |
| methylsulfonyl | CC(=O)OCCCS(C)(=O)=O | CC(=O)O[CH]CCS(C)(=O)=O + [H] | 411.8 |
| methoxy | COCCCOC(C)=O | COCC[CH]OC(C)=O + [H] | 412.9 |
| 2-hydroxyethyl | CC(=O)OCCCCCO | CC(=O)O[CH]CCCCO + [H] | 420.0 |
| tert-butyl | CC(=O)OCCCC(C)(C)C | CC(=O)O[CH]CCC(C)(C)C + [H] | 409.8 |
| acetyl | CC(=O)CCCOC(C)=O | CC(=O)CC[CH]OC(C)=O + [H] | 416.6 |
| methyl | CCCCOC(C)=O | CCC[CH]OC(C)=O + [H] | 410.5 |
| cyclopropyl | CC(=O)OCCCC1CC1 | CC(=O)O[CH]CCC1CC1 + [H] | 410.1 |
| carbamoyl | CC(=O)OCCCC(N)=O | CC(=O)O[CH]CCC(N)=O + [H] | 418.5 |
| hydroxymethyl | CC(=O)OCCCCO | CC(=O)O[CH]CCCO + [H] | 407.6 |
| ethynyl | C#CCCCOC(C)=O | C#CCC[CH]OC(C)=O + [H] | 412.2 |
| fluoro | CC(=O)OCCCF | CC(=O)O[CH]CCF + [H] | 412.8 |
| fluoromethyl | CC(=O)OCCCCF | CC(=O)O[CH]CCCF + [H] | 410.9 |
| dimethylphosphoryl | CC(=O)OCCCP(C)(C)=O | CC(=O)O[CH]CCP(C)(C)=O + [H] | 413.0 |
| mercapto | CC(=O)OCCCS | CC(=O)O[CH]CCS + [H] | 410.4 |
| acetamido | CC(=O)NCCCOC(C)=O | CC(=O)NCC[CH]OC(C)=O + [H] | 412.1 |
| nitro | CC(=O)OCCC[N+](=O)[O-] | CC(=O)O[CH]CC[N+](=O)[O-] + [H] | 412.8 |
| cyano | CC(=O)OCCCC#N | CC(=O)O[CH]CCC#N + [H] | 412.5 |
| phenyl | CC(=O)OCCCc1ccccc1 | CC(=O)O[CH]CCc1ccccc1 + [H] | 411.3 |
| nitrooxy | CC(=O)OCCCO[N+](=O)[O-] | CC(=O)O[CH]CCO[N+](=O)[O-] + [H] | 413.3 |
| isopropyl | CC(=O)OCCCC(C)C | CC(=O)O[CH]CCC(C)C + [H] | 409.4 |
| benzyl | CC(=O)OCCCCc1ccccc1 | CC(=O)O[CH]CCCc1ccccc1 + [H] | 408.9 |
| carboxymethyl | CC(=O)OCCCCC(=O)O | CC(=O)O[CH]CCCC(=O)O + [H] | 403.2 |
| allyl | C=CCCCCOC(C)=O | C=CCCC[CH]OC(C)=O + [H] | 409.3 |
| amino | CC(=O)OCCCN | CC(=O)O[CH]CCN + [H] | 409.8 |
| carboxy | CC(=O)OCCCC(=O)O | CC(=O)O[CH]CCC(=O)O + [H] | 412.4 |
| formyl | CC(=O)OCCCC=O | CC(=O)O[CH]CCC=O + [H] | 412.5 |
| aminomethyl | CC(=O)OCCCCN | CC(=O)O[CH]CCCN + [H] | 410.0 |

**Proton affinity**

| substituent | molecule | product | proton affinity (kJ/mol) |
| --- | --- | --- | --- |
| hydroxymethyl | NC(=O)c1cnc(CO)cn1 | NC(=O)c1c[nH+]c(CO)cn1 | 902.9 |
| amino | NC(=O)c1cnc(N)cn1 | NC(=O)c1c[nH+]c(N)cn1 | 893.7 |
| H | NC(=O)c1cnccn1 | NC(=O)c1c[nH+]ccn1 | 873.6 |
| methoxy | COc1cnc(C(N)=O)cn1 | COc1cnc(C(N)=O)c[nH+]1 | 877.5 |
| acetyl | CC(=O)c1cnc(C(N)=O)cn1 | CC(=O)c1cnc(C(N)=O)c[nH+]1 | 879.1 |
| fluoro | NC(=O)c1cnc(F)cn1 | NC(=O)c1c[nH+]c(F)cn1 | 827.6 |
| nitro | NC(=O)c1cnc([N+](=O)[O-])cn1 | NC(=O)c1c[nH+]c([N+](=O)[O-])cn1 | 821.9 |
| acetoxy | CC(=O)Oc1cnc(C(N)=O)cn1 | CC(=O)Oc1cnc(C(N)=O)c[nH+]1 | 890.5 |
| carboxy | NC(=O)c1cnc(C(=O)O)cn1 | NC(=O)c1c[nH+]c(C(=O)O)cn1 | 867.1 |
| ethyl | CCc1cnc(C(N)=O)cn1 | CCc1cnc(C(N)=O)c[nH+]1 | 896.7 |
| methoxycarbonyl | COC(=O)c1cnc(C(N)=O)cn1 | COC(=O)c1cnc(C(N)=O)c[nH+]1 | 892.1 |
| methylsulfonyl | CS(=O)(=O)c1cnc(C(N)=O)cn1 | CS(=O)(=O)c1cnc(C(N)=O)c[nH+]1 | 852.4 |
| bromo | NC(=O)c1cnc(Br)cn1 | NC(=O)c1c[nH+]c(Br)cn1 | 854.8 |
| phenyl | NC(=O)c1cnc(-c2ccccc2)cn1 | NC(=O)c1c[nH+]c(-c2ccccc2)cn1 | 906.6 |
| chloro | NC(=O)c1cnc(Cl)cn1 | NC(=O)c1c[nH+]c(Cl)cn1 | 849.7 |
| vinyl | C=Cc1cnc(C(N)=O)cn1 | C=Cc1cnc(C(N)=O)c[nH+]1 | 889.2 |
| tert-butyl | CC(C)(C)c1cnc(C(N)=O)cn1 | CC(C)(C)c1cnc(C(N)=O)c[nH+]1 | 908.3 |
| mercapto | NC(=O)c1cnc(S)cn1 | NC(=O)c1c[nH+]c(S)cn1 | 869.1 |
| acetamido | CC(=O)Nc1cnc(C(N)=O)cn1 | CC(=O)Nc1cnc(C(N)=O)c[nH+]1 | 909.9 |
| benzyl | NC(=O)c1cnc(Cc2ccccc2)cn1 | NC(=O)c1c[nH+]c(Cc2ccccc2)cn1 | 919.2 |
| aminomethyl | NCc1cnc(C(N)=O)cn1 | NCc1cnc(C(N)=O)c[nH+]1 | 927.4 |
| formyl | NC(=O)c1cnc(C=O)cn1 | NC(=O)c1c[nH+]c(C=O)cn1 | 860.7 |
| dimethylamino | CN(C)c1cnc(C(N)=O)cn1 | CN(C)c1cnc(C(N)=O)c[nH+]1 | 923.6 |
| methylthio | CSc1cnc(C(N)=O)cn1 | CSc1cnc(C(N)=O)c[nH+]1 | 885.1 |
| carbamoyl | NC(=O)c1cnc(C(N)=O)cn1 | NC(=O)c1c[nH+]c(C(N)=O)cn1 | 870.7 |
| hydroxy | NC(=O)c1cnc(O)cn1 | NC(=O)c1c[nH+]c(O)cn1 | 857.1 |
| cyclopropyl | NC(=O)c1cnc(C2CC2)cn1 | NC(=O)c1c[nH+]c(C2CC2)cn1 | 898.2 |
| trifluoromethyl | NC(=O)c1cnc(C(F)(F)F)cn1 | NC(=O)c1c[nH+]c(C(F)(F)F)cn1 | 838.2 |
| ethynyl | C#Cc1cnc(C(N)=O)cn1 | C#Cc1cnc(C(N)=O)c[nH+]1 | 879.9 |
| cyano | N#Cc1cnc(C(N)=O)cn1 | N#Cc1cnc(C(N)=O)c[nH+]1 | 821.3 |
| isopropyl | CC(C)c1cnc(C(N)=O)cn1 | CC(C)c1cnc(C(N)=O)c[nH+]1 | 902.3 |